Reaction energies, computed (isolated molecules, 298.15 K, ±3 to 5 kJ/mol)

reaction: reaction enthalpy (kJ/mol)
- c1ccc2cc(CCCC3CC(COc4ncon4)C3)ccc2c1 + methane (C) → CC1CC(COc2ncon2)C1 + CCCc1ccc2ccccc2c1: 17.2
- c1ccc2cc(CCCC3CC(COc4ncon4)C3)ccc2c1 + chlorine (ClCl) → ClC(Cc1ccc2ccccc2c1)CC1CC(COc2ncon2)C1 + hydrogen chloride (Cl): -127.0
- C1NC2CCSC2O1 + chlorine (ClCl) → ClC1NC2CCSC2O1 + hydrogen chloride (Cl): -163.8
- C1NC2CCSC2O1 + hydrogen peroxide (OO) → O=S1CCC2NCOC21 + water (O): -221.7
- CP(C)COS(C)(=O)=O + ammonia (N) → CP(C)CN + CS(=O)(=O)O: 7.1
- CP(C)COS(C)(=O)=O + water (O) → CP(C)CO + CS(=O)(=O)O: 22.6